Calculated electron affinities of radicals (gas phase, 298.15 K, ±2 kJ/mol)

radical: anion; electron affinity (kJ/mol)
CSc1nc([NH])co1: CSc1nc([NH-])co1; 134
[NH]Cc1ncccc1[N+](=O)[O-]: [NH-]Cc1ncccc1[N+](=O)[O-]; 140
CCN1CC(C(C)(C)C)[CH]C1=O: CCN1CC(C(C)(C)C)[CH-]C1=O; 150
[O]C(=CC(=O)CC1CCC1)c1ccc(F)cc1: O=C(C=C([O-])c1ccc(F)cc1)CC1CCC1; 303
N#C[CH]BC1CO1: N#C[CH-]BC1CO1; 306